**Reaction enthalpies from bond strengths (computed, gas phase, 298.15 K, bond dissociation enthalpies in kcal/mol, ±0.6 kcal/mol)**

C=COC(C=CC(C)=O)CO + chloromethane (CCl) → C=COC(C)C=CC(C)=O + OCCl: ΔH -2.0 kcal/mol
  broken: C-C in C=COC(C=CC(C)=O)CO 67.8, C-Cl in chloromethane (CCl) 83.6
  formed: C-C in C=COC(C)C=CC(C)=O 70.2, C-Cl in OCCl 83.2

C=COC(C=CC(C)=O)S(C)=O + hydrogen chloride (Cl) → chloromethane (CCl) + C=COC(C=CC=O)S(C)=O: ΔH 13.8 kcal/mol
  broken: C-C in C=COC(C=CC(C)=O)S(C)=O 85.2, Cl-H in hydrogen chloride (Cl) 103.0
  formed: C-Cl in chloromethane (CCl) 83.6, C-H in C=COC(C=CC=O)S(C)=O 90.8